Bonds broken and formed, computed (isolated molecules, 298.15 K, bond dissociation enthalpies in kJ/mol, machine-learned potential, ±3 kJ/mol)

CS(=O)(=O)CC(=O)c1cccc(F)c1 + N -> NC(=O)c1cccc(F)c1 + CS(C)(=O)=O
Broken: C-C in CS(=O)(=O)CC(=O)c1cccc(F)c1 359.1, N-H in N 448.6
Formed: C-N in NC(=O)c1cccc(F)c1 411.7, C-H in CS(C)(=O)=O 437.7
ΔH = 807.7 - 849.4 = -41.7 kJ/mol

CS(=O)(=O)CC(=O)c1cccc(N)c1 + CCl -> CC(=O)c1cccc(N)c1 + CS(=O)(=O)CCl
Broken: C-C in CS(=O)(=O)CC(=O)c1cccc(N)c1 359.1, C-Cl in CCl 349.7
Formed: C-C in CC(=O)c1cccc(N)c1 355.4, C-Cl in CS(=O)(=O)CCl 344.8
ΔH = 708.8 - 700.2 = 8.6 kJ/mol

CS(=O)(=O)CC(=O)c1cccc([N+](=O)[O-])c1 + O -> CS(=O)(=O)CO + O=Cc1cccc([N+](=O)[O-])c1
Broken: C-C in CS(=O)(=O)CC(=O)c1cccc([N+](=O)[O-])c1 359.9, O-H in O 496.4
Formed: C-O in CS(=O)(=O)CO 406.3, C-H in O=Cc1cccc([N+](=O)[O-])c1 383.4
ΔH = 856.3 - 789.7 = 66.6 kJ/mol

CS(=O)(=O)c1cccc(C(=O)CBr)c1 + O -> OCBr + CS(=O)(=O)c1cccc(C=O)c1
Broken: C-C in CS(=O)(=O)c1cccc(C(=O)CBr)c1 345.5, O-H in O 496.4
Formed: C-O in OCBr 397.4, C-H in CS(=O)(=O)c1cccc(C=O)c1 382.9
ΔH = 841.9 - 780.3 = 61.6 kJ/mol